Relaxed molecules, calculated positions (Å). Atoms in the order of the SMILES, hydrogens last

## OCC[C@@H](Br)C[C@H]1CO1

C4 [C@@H]: H15, Br5, C6 clockwise seen from C3

atom,x (Å),y (Å),z (Å)
O1,3.092,0.642,0.332
C2,2.286,1.570,-0.385
C3,1.111,0.804,-0.949
C4,0.253,0.128,0.102
Br5,-0.608,1.493,1.227
C6,-0.807,-0.770,-0.505
C7,-1.593,-1.546,0.510
C8,-2.944,-1.158,0.898
O9,-2.724,-2.256,0.004
H10,3.767,1.127,0.806
H11,1.934,2.366,0.275
H12,2.852,2.021,-1.204
H13,1.497,0.018,-1.604
H14,0.496,1.470,-1.556
H15,0.880,-0.421,0.799
H16,-0.293,-1.479,-1.161
H17,-1.490,-0.187,-1.126
H18,-1.005,-2.114,1.225
H19,-3.323,-1.431,1.873
H20,-3.381,-0.278,0.442

## CSCC(=O)/C=C(\O)SC

C6=C7 E: C4 and S9 on opposite sides

atom,x (Å),y (Å),z (Å)
C1,-0.621,-0.959,3.311
S2,0.743,-1.845,2.536
C3,1.637,-0.447,1.816
C4,0.809,0.217,0.749
O5,0.152,1.236,1.050
C6,0.778,-0.356,-0.558
C7,0.008,0.238,-1.525
O8,-0.711,1.316,-1.292
S9,-0.055,-0.412,-3.139
C10,-1.161,0.766,-3.933
H11,-1.234,-1.711,3.801
H12,-0.246,-0.258,4.053
H13,-1.217,-0.430,2.573
H14,1.879,0.279,2.590
H15,2.552,-0.866,1.400
H16,1.343,-1.245,-0.785
H17,-0.536,1.529,-0.317
H18,-2.136,0.755,-3.460
H19,-0.740,1.765,-3.903
H20,-1.246,0.430,-4.963